Heats of reaction, computed (isolated molecules, 298.15 K, machine-learned potential, ±0.03 eV)

| reaction | type | reaction enthalpy (eV) |
| --- | --- | --- |
| C=CC(C=O)C(F)F + ClCl -> C=CC(C=O)C(F)(F)Cl + Cl | chlorination of a saturated carbon | -1.262 |
| C=CC(C=O)C(F)F + O -> CC(O)C(C=O)C(F)F | addition of water to the C=C bond | -0.610 |
| C=CC(C=O)C(F)F + CO -> C=CC(C(F)F)C(O)OC | addition of methanol to the carbonyl group | -0.624 |
| C=CC(C=O)C(F)F + NO -> C=CC(C=NO)C(F)F + O | oxime formation | -0.602 |
| C=CC(C=O)C(F)F + Cl -> O=CC(CCCl)C(F)F | addition of hydrogen chloride to the C=C bond | -0.708 |
| C=CC(C=O)C(F)F + [H][H] -> CCC(C=O)C(F)F | hydrogenation of the C=C bond | -1.353 |
| C=CC(C=O)C(F)F + Br -> O=CC(CCBr)C(F)F | addition of hydrogen bromide to the C=C bond | -0.801 |
| C=CC(C=O)C(F)F + BrBr -> O=CC(C(F)F)C(Br)CBr | addition of bromine to the C=C bond | -1.202 |
| CC#CC(=O)CC(=O)c1cccs1 + C#N -> CC#CC(=O)CC(O)(C#N)c1cccs1 | addition of hydrogen cyanide to the carbonyl group | -0.329 |
| CC#CC(=O)CC(=O)c1cccs1 + C#N -> CC#CC(O)(C#N)CC(=O)c1cccs1 | addition of hydrogen cyanide to the carbonyl group | -0.387 |
| CC#CC(=O)CC(=O)c1cccs1 + ClCl -> CC#CC(=O)CC(=O)c1ccc(Cl)s1 + Cl | chlorination of the aromatic ring | -1.102 |
| CC#CC(=O)CC(=O)c1cccs1 + ClCl -> CC#CC(=O)CC(=O)c1cc(Cl)cs1 + Cl | chlorination of the aromatic ring | -1.166 |
| CC#CC(=O)CC(=O)c1cccs1 + ClCl -> O=C(C#CCCl)CC(=O)c1cccs1 + Cl | chlorination of a saturated carbon | -0.960 |
| CC#CC(=O)CC(=O)c1cccs1 + ClCl -> CC#CC(=O)C(Cl)C(=O)c1cccs1 + Cl | chlorination of a saturated carbon | -1.047 |
| CC#CC(=O)CC(=O)c1cccs1 + O[N+](=O)[O-] -> CC#CC(=O)CC(=O)c1sccc1[N+](=O)[O-] + O | nitration of the aromatic ring with nitric acid | -0.976 |
| CC#CC(=O)CC(=O)c1cccs1 + O[N+](=O)[O-] -> CC#CC(=O)CC(=O)c1cc([N+](=O)[O-])cs1 + O | nitration of the aromatic ring with nitric acid | -1.183 |